Conformers, computed (isolated molecules, atoms numbered as in the SMILES, hydrogens last, ±0.1 kcal/mol)

**COC(F)(Cc1ccc(Cl)cc1)OC**

conformer: shape | relative energy (kcal/mol)
1: C1-O2-C3-F4 -68°; O2-C3-C5-C6 -69°; C3-C5-C6-C7 -107°; O2-C3-O13-C14 -173° | 0.00
2: C1-O2-C3-F4 -64°; O2-C3-C5-C6 -178°; C3-C5-C6-C7 94°; O2-C3-O13-C14 -144° | 0.77
3: C1-O2-C3-F4 -57°; O2-C3-C5-C6 -172°; C3-C5-C6-C7 -63°; O2-C3-O13-C14 61° | 1.03
4: C1-O2-C3-F4 55°; O2-C3-C5-C6 -62°; C3-C5-C6-C7 -91°; O2-C3-O13-C14 -59° | 1.04
5: C1-O2-C3-F4 -169°; O2-C3-C5-C6 -65°; C3-C5-C6-C7 -68°; O2-C3-O13-C14 -57° | 1.83

**COC(N)(CC#N)OC**

1: C1-O2-C3-N4 57°; O2-C3-N4-H13 74°; O2-C3-C5-C6 178°; O2-C3-O8-C9 -59° | 0.00
2: C1-O2-C3-N4 -54°; O2-C3-N4-H13 -74°; O2-C3-C5-C6 71°; O2-C3-O8-C9 55° | 0.38
3: C1-O2-C3-N4 -173°; O2-C3-N4-H13 -157°; O2-C3-C5-C6 -50°; O2-C3-O8-C9 56° | 0.94
4: C1-O2-C3-N4 -177°; O2-C3-N4-H13 -159°; O2-C3-C5-C6 78°; O2-C3-O8-C9 56° | 1.30
5: C1-O2-C3-N4 -20°; O2-C3-N4-H13 -65°; O2-C3-C5-C6 69°; O2-C3-O8-C9 -54° | 1.87

**COC(N)(CC(F)(F)F)OC**

1: C1-O2-C3-N4 51°; O2-C3-N4-H15 162°; O2-C3-C5-C6 168°; C3-C5-C6-F7 174°; O2-C3-O10-C11 -50° | 0.00
2: C1-O2-C3-N4 -178°; O2-C3-N4-H15 168°; O2-C3-C5-C6 -175°; C3-C5-C6-F7 -47°; O2-C3-O10-C11 -61° | 0.89
3: C1-O2-C3-N4 58°; O2-C3-N4-H15 45°; O2-C3-C5-C6 179°; C3-C5-C6-F7 -171°; O2-C3-O10-C11 -58° | 1.39
4: C1-O2-C3-N4 -60°; O2-C3-N4-H15 64°; O2-C3-C5-C6 53°; C3-C5-C6-F7 -74°; O2-C3-O10-C11 174° | 1.80
5: C1-O2-C3-N4 67°; O2-C3-N4-H15 54°; O2-C3-C5-C6 -53°; C3-C5-C6-F7 -50°; O2-C3-O10-C11 99° | 3.40

**COC(N)(CCN)OC**

1: C1-O2-C3-N4 49°; O2-C3-N4-H13 155°; O2-C3-C5-C6 170°; C3-C5-C6-N7 73°; C5-C6-N7-H19 -173°; hydrogen bond N4-H···N7 2.12 Å | 0.00
2: C1-O2-C3-N4 -52°; O2-C3-N4-H13 -97°; O2-C3-C5-C6 64°; C3-C5-C6-N7 74°; C5-C6-N7-H19 72°; hydrogen bond N4-H···N7 2.12 Å | 0.86
3: C1-O2-C3-N4 64°; O2-C3-N4-H13 -171°; O2-C3-C5-C6 -166°; C3-C5-C6-N7 -71°; C5-C6-N7-H19 -69°; hydrogen bond N4-H···N7 2.16 Å | 1.37
4: C1-O2-C3-N4 53°; O2-C3-N4-H13 88°; O2-C3-C5-C6 -179°; C3-C5-C6-N7 -71°; C5-C6-N7-H19 -175°; hydrogen bond N7-H···O8 2.29 Å | 1.72
5: C1-O2-C3-N4 -179°; O2-C3-N4-H13 -164°; O2-C3-C5-C6 -53°; C3-C5-C6-N7 175°; C5-C6-N7-H19 -178° | 2.02

**COC(N)(CCl)OC**

1: C1-O2-C3-N4 52°; O2-C3-N4-H12 159°; O2-C3-C5-Cl6 174°; O2-C3-O7-C8 -59° | 0.00
2: C1-O2-C3-N4 53°; O2-C3-N4-H12 80°; O2-C3-C5-Cl6 -70°; O2-C3-O7-C8 -53° | 1.01
3: C1-O2-C3-N4 -60°; O2-C3-N4-H12 174°; O2-C3-C5-Cl6 172°; O2-C3-O7-C8 -63° | 1.57
4: C1-O2-C3-N4 -58°; O2-C3-N4-H12 60°; O2-C3-C5-Cl6 69°; O2-C3-O7-C8 179° | 2.37
5: C1-O2-C3-N4 57°; O2-C3-N4-H12 80°; O2-C3-C5-Cl6 50°; O2-C3-O7-C8 -53° | 3.51

**COC(N)(Cc1ccc(C)cc1)OC**

1: C1-O2-C3-N4 52°; O2-C3-N4-H18 83°; O2-C3-C5-C6 -72°; C3-C5-C6-C7 -102°; O2-C3-O13-C14 -57° | 0.00
2: C1-O2-C3-N4 56°; O2-C3-N4-H18 49°; O2-C3-C5-C6 -71°; C3-C5-C6-C7 -96°; O2-C3-O13-C14 -58° | 0.06
3: C1-O2-C3-N4 171°; O2-C3-N4-H18 -38°; O2-C3-C5-C6 -65°; C3-C5-C6-C7 -102°; O2-C3-O13-C14 67° | 0.12
4: C1-O2-C3-N4 173°; O2-C3-N4-H18 45°; O2-C3-C5-C6 -68°; C3-C5-C6-C7 -113°; O2-C3-O13-C14 58° | 0.80
5: C1-O2-C3-N4 167°; O2-C3-N4-H18 69°; O2-C3-C5-C6 -62°; C3-C5-C6-C7 80°; O2-C3-O13-C14 179° | 1.16